Conformers, computed (gas phase, atoms numbered as in the SMILES, hydrogens last, ±0.1 kcal/mol)

C/N=C(/CS(C)(=O)=O)S(C)(=O)=O:

conformer: shape | relative energy (kcal/mol)
1: N2-C3-C4-S5 82°; C3-C4-S5-C6 -75°; N2-C3-S9-C10 -71° | 0.00
2: N2-C3-C4-S5 102°; C3-C4-S5-C6 116°; N2-C3-S9-C10 -66° | 0.05
3: N2-C3-C4-S5 -87°; C3-C4-S5-C6 64°; N2-C3-S9-C10 168° | 1.89

C/N=C(/CS(C)(=O)=O)[S@](C)=O:

1: N2-C3-C4-S5 70°; C3-C4-S5-C6 -73°; N2-C3-S9-C10 -87° | 0.00
2: N2-C3-C4-S5 103°; C3-C4-S5-C6 109°; N2-C3-S9-C10 -76° | 0.70
3: N2-C3-C4-S5 78°; C3-C4-S5-C6 165°; N2-C3-S9-C10 -83° | 2.22
4: N2-C3-C4-S5 -77°; C3-C4-S5-C6 76°; N2-C3-S9-C10 -78° | 2.76
5: N2-C3-C4-S5 -84°; C3-C4-S5-C6 -80°; N2-C3-S9-C10 -81° | 2.84

C/N=C(\CS(C)(=O)=O)[S@](C)=O:

1: N2-C3-C4-S5 87°; C3-C4-S5-C6 109°; N2-C3-S9-C10 -61° | 0.00
2: N2-C3-C4-S5 89°; C3-C4-S5-C6 107°; N2-C3-S9-C10 -62° | 0.27
3: N2-C3-C4-S5 -80°; C3-C4-S5-C6 -62°; N2-C3-S9-C10 -73° | 0.58
4: N2-C3-C4-S5 78°; C3-C4-S5-C6 151°; N2-C3-S9-C10 -71° | 0.96

C/N=C(/C[S@](C)=O)C(=O)OC:

1: N2-C3-C4-S5 -112°; C3-C4-S5-C6 57°; N2-C3-C8-O9 39°; C3-C8-O10-C11 -171° | 0.00
2: N2-C3-C4-S5 -111°; C3-C4-S5-C6 62°; N2-C3-C8-O9 -126°; C3-C8-O10-C11 171° | 0.45
3: N2-C3-C4-S5 110°; C3-C4-S5-C6 174°; N2-C3-C8-O9 -40°; C3-C8-O10-C11 171° | 1.52
4: N2-C3-C4-S5 110°; C3-C4-S5-C6 -76°; N2-C3-C8-O9 -35°; C3-C8-O10-C11 177° | 1.55
5: N2-C3-C4-S5 109°; C3-C4-S5-C6 172°; N2-C3-C8-O9 122°; C3-C8-O10-C11 -172° | 1.62

C/N=C(/C[S@](C)=O)OC:

1: N2-C3-C4-S5 -93°; C3-C4-S5-C6 57°; N2-C3-O8-C9 -179° | 0.00
2: N2-C3-C4-S5 92°; C3-C4-S5-C6 -172°; N2-C3-O8-C9 174° | 1.52
3: N2-C3-C4-S5 10°; C3-C4-S5-C6 -75°; N2-C3-O8-C9 180° | 1.84

C/N=C(\C[S@](C)=O)OC:

1: N2-C3-C4-S5 88°; C3-C4-S5-C6 55°; N2-C3-O8-C9 -1° | 0.00
2: N2-C3-C4-S5 -80°; C3-C4-S5-C6 -71°; N2-C3-O8-C9 0° | 0.25
3: N2-C3-C4-S5 -95°; C3-C4-S5-C6 -178°; N2-C3-O8-C9 2° | 0.69
4: N2-C3-C4-S5 117°; C3-C4-S5-C6 -63°; N2-C3-O8-C9 2° | 1.02